Relaxed molecules: calculated positions (bohr); atoms in the order of the SMILES, hydrogens last

atom x y z
C1 -1.985 7.736 -5.526
C2 -0.327 6.404 -4.713
C3 1.666 4.751 -3.724
O4 1.104 3.795 -1.284
C5 -0.968 2.136 -1.269
O6 -0.507 -0.083 -2.630
C7 1.407 -1.628 -1.526
C8 0.624 -2.693 0.992
C9 -1.475 -4.284 1.147
C10 -2.262 -5.251 3.453
C11 -0.913 -4.603 5.601
F12 -1.667 -5.530 7.840
C13 1.173 -3.037 5.524
C14 1.926 -2.077 3.192
H15 -3.439 8.919 -6.244
H16 1.987 3.204 -5.049
H17 3.413 5.814 -3.522
H18 -2.612 3.000 -2.160
H19 -1.326 1.744 0.721
H20 1.714 -3.135 -2.890
H21 3.159 -0.555 -1.325
H22 -2.507 -4.751 -0.554
H23 -3.881 -6.483 3.610
H24 2.159 -2.573 7.248
H25 3.538 -0.824 3.090

Bonds of each atom but hydrogen, with their lengths:
C1: C2 2.277, H15 2.007
C2: C1 2.277, C3 2.772
C3: C2 2.772, O4 2.680, H16 2.062, H17 2.055
O4: C3 2.680, C5 2.654
C5: O4 2.654, O6 2.644, H18 2.060, H19 2.060
O6: C5 2.644, C7 2.696
C7: O6 2.696, C8 2.844, H20 2.056, H21 2.064
C8: C7 2.844, C9 2.638, C14 2.630
C9: C8 2.638, C10 2.621, H22 2.044
C10: C9 2.621, C11 2.618, H23 2.040
C11: C10 2.618, F12 2.538, C13 2.610
F12: C11 2.538
C13: C11 2.610, C14 2.632, H24 2.040
C14: C8 2.630, C13 2.632, H25 2.044

Triple bond: C1#C2
Aromatic bonds: C8:C9, C8:C14, C9:C10, C10:C11, C11:C13, C13:C14

SMILES: C#CCOCOCc1ccc(F)cc1

atom x y z
Cl1 5.323 0.851 5.488
N2 2.282 1.998 5.925
C3 0.748 1.529 4.104
C4 1.146 0.191 1.746
C5 -0.735 -0.054 0.069
C6 -0.444 -1.359 -2.363
C7 -1.930 -0.573 -4.567
O8 -2.603 -2.780 -3.185
H9 -1.132 2.281 4.455
H10 2.994 -0.596 1.376
H11 -2.592 0.718 0.462
H12 1.350 -2.290 -2.689
H13 -3.230 0.997 -4.381
H14 -1.177 -0.911 -6.438

Bonds of each atom but hydrogen, with their lengths:
Cl1: N2 3.279
N2: Cl1 3.279, C3 2.427
C3: N2 2.427, C4 2.740, H9 2.055
C4: C3 2.740, C5 2.532, H10 2.042
C5: C4 2.532, C6 2.775, H11 2.049
C6: C5 2.775, C7 2.772, O8 2.712, H12 2.047
C7: C6 2.772, O8 2.690, H13 2.047, H14 2.045
O8: C6 2.712, C7 2.690

Double bonds: N2=C3, C4=C5

N2=C3 Z: Cl1 and C4 on the same side
C4=C5 E: C3 and C6 on opposite sides

SMILES: Cl/N=C\C=C\[C@@H]1CO1

atom x y z
C1 -5.694 0.727 1.816
S2 -3.109 -1.436 2.121
O3 -2.772 -2.622 -0.393
C4 -0.615 0.915 2.475
S5 -0.150 2.961 -0.188
C6 1.620 0.877 -2.165
O7 4.124 0.600 -1.130
C8 5.348 -1.478 -1.916
F9 4.233 -3.607 -1.141
F10 5.500 -1.609 -4.435
F11 7.661 -1.421 -0.983
H12 -7.361 -0.422 1.464
H13 -5.329 1.972 0.221
H14 -5.922 1.782 3.568
H15 1.117 -0.132 2.858
H16 -1.070 2.066 4.122
H17 1.738 1.772 -4.013
H18 0.678 -0.943 -2.282

Bonds of each atom but hydrogen, with their lengths:
C1: S2 3.384, H12 2.055, H13 2.056, H14 2.058
S2: C1 3.384, O3 2.800, C4 3.446
O3: S2 2.800
C4: S2 3.446, S5 3.390, H15 2.060, H16 2.060
S5: C4 3.390, C6 3.374
C6: S5 3.374, O7 2.724, H17 2.057, H18 2.053
O7: C6 2.724, C8 2.537
C8: O7 2.537, F9 2.525, F10 2.527, F11 2.495
F9: C8 2.525
F10: C8 2.527
F11: C8 2.495

Double bond: S2=O3

SMILES: C[S@@](=O)CSCOC(F)(F)F

atom x y z
C1 2.881 -5.635 7.578
O2 4.649 -3.673 7.159
C3 4.177 -2.153 5.168
C4 2.235 -2.285 3.537
C5 1.988 -0.490 1.492
C6 0.079 -0.483 -0.190
C7 -0.136 1.349 -2.209
C8 -2.045 1.406 -3.873
C9 -2.232 3.295 -5.959
C10 -4.747 4.626 -6.022
O11 -6.605 4.040 -4.856
O12 -4.701 6.607 -7.631
H13 3.529 -6.647 9.238
H14 2.810 -6.915 5.962
H15 0.999 -4.863 7.919
H16 5.614 -0.710 4.999
H17 0.801 -3.730 3.712
H18 3.447 0.944 1.332
H19 -1.396 -1.899 -0.047
H20 1.353 2.754 -2.346
H21 -3.557 0.034 -3.730
H22 -2.023 2.391 -7.807
H23 -0.742 4.709 -5.837
H24 -6.376 7.328 -7.596

Bonds of each atom but hydrogen, with their lengths:
C1: O2 2.674, H13 2.049, H14 2.063, H15 2.063
O2: C1 2.674, C3 2.549
C3: O2 2.549, C4 2.539, H16 2.043
C4: C3 2.539, C5 2.732, H17 2.043
C5: C4 2.732, C6 2.544, H18 2.052
C6: C5 2.544, C7 2.735, H19 2.050
C7: C6 2.735, C8 2.533, H20 2.052
C8: C7 2.533, C9 2.820, H21 2.047
C9: C8 2.820, C10 2.846, H22 2.068, H23 2.058
C10: C9 2.846, O11 2.270, O12 2.553
O11: C10 2.270
O12: C10 2.553, H24 1.824

Double bonds: C3=C4, C5=C6, C7=C8, C10=O11

C3=C4 E: O2 and C5 on opposite sides
C5=C6 E: C4 and C7 on opposite sides
C7=C8 E: C6 and C9 on opposite sides

SMILES: CO/C=C/C=C/C=C/CC(=O)O

atom x y z
O1 -5.257 -0.637 2.988
C2 -4.614 0.650 1.210
N3 -2.183 1.337 0.691
C4 -0.138 0.414 2.292
C5 1.325 -1.667 1.019
C6 3.839 -1.363 0.333
C7 5.077 -3.341 -0.885
N8 3.985 -5.538 -1.448
C9 1.563 -5.815 -0.773
C10 0.165 -3.963 0.447
C11 -1.591 2.655 -1.606
C12 -1.117 5.451 -1.203
F13 0.835 5.873 0.348
F14 -3.130 6.599 -0.211
F15 -0.597 6.565 -3.407
H16 -5.960 1.404 -0.182
H17 -1.032 -0.278 4.010
H18 1.110 1.975 2.777
H19 4.829 0.380 0.736
H20 7.037 -3.144 -1.435
H21 0.709 -7.616 -1.233
H22 -1.785 -4.297 0.960
H23 -3.158 2.503 -2.931
H24 0.084 1.850 -2.496

Bonds of each atom but hydrogen, with their lengths:
O1: C2 2.287
C2: O1 2.287, N3 2.579, H16 2.078
N3: C2 2.579, C4 2.756, C11 2.714
C4: N3 2.756, C5 2.845, H17 2.057, H18 2.057
C5: C4 2.845, C6 2.624, C10 2.635
C6: C5 2.624, C7 2.632, H19 2.045
C7: C6 2.632, N8 2.517, H20 2.045
N8: C7 2.517, C9 2.530
C9: N8 2.530, C10 2.622, H21 2.046
C10: C5 2.635, C9 2.622, H22 2.044
C11: N3 2.714, C12 2.864, H23 2.058, H24 2.061
C12: C11 2.864, F13 2.529, F14 2.521, F15 2.524
F13: C12 2.529
F14: C12 2.521
F15: C12 2.524

Double bond: O1=C2
Aromatic bonds: C5:C6, C5:C10, C6:C7, C7:N8, N8:C9, C9:C10

SMILES: O=CN(Cc1ccncc1)CC(F)(F)F

atom x y z
C1 -5.346 1.755 -6.215
Si2 -1.899 1.650 -5.458
C3 -0.840 4.772 -4.198
C4 -0.094 0.845 -8.383
C5 -1.322 -0.835 -3.036
C6 -0.326 -0.402 -0.730
C7 0.133 -2.344 1.142
C8 1.108 -1.869 3.445
C9 1.565 -3.821 5.298
C10 2.528 -3.434 7.597
O11 3.180 -1.007 8.341
C12 4.014 -0.774 10.733
F13 4.563 1.621 11.126
F14 2.284 -1.495 12.419
F15 6.076 -2.158 11.162
H16 -6.458 2.226 -4.545
H17 -5.742 3.167 -7.664
H18 -6.007 -0.067 -6.918
H19 -1.893 5.303 -2.507
H20 1.165 4.755 -3.726
H21 -1.138 6.247 -5.606
H22 -0.651 -1.002 -9.111
H23 -0.436 2.234 -9.869
H24 1.932 0.792 -8.014
H25 -1.805 -2.788 -3.471
H26 0.189 1.509 -0.184
H27 -0.347 -4.271 0.626
H28 1.581 0.056 3.958
H29 1.112 -5.756 4.817
H30 2.866 -4.909 8.963

Bonds of each atom but hydrogen, with their lengths:
C1: Si2 3.531, H16 2.061, H17 2.062, H18 2.062
Si2: C1 3.531, C3 3.529, C4 3.530, C5 3.518
C3: Si2 3.529, H19 2.062, H20 2.060, H21 2.061
C4: Si2 3.530, H22 2.062, H23 2.063, H24 2.060
C5: Si2 3.518, C6 2.549, H25 2.058
C6: C5 2.549, C7 2.736, H26 2.053
C7: C6 2.736, C8 2.546, H27 2.052
C8: C7 2.546, C9 2.730, H28 2.048
C9: C8 2.730, C10 2.522, H29 2.045
C10: C9 2.522, O11 2.621, H30 2.039
O11: C10 2.621, C12 2.544
C12: O11 2.544, F13 2.488, F14 2.521, F15 2.520
F13: C12 2.488
F14: C12 2.521
F15: C12 2.520

Double bonds: C5=C6, C7=C8, C9=C10

C5=C6 E: Si2 and C7 on opposite sides
C7=C8 E: C6 and C9 on opposite sides
C9=C10 Z: C8 and O11 on the same side

SMILES: C[Si](C)(C)/C=C/C=C/C=C\OC(F)(F)F